# Enthalpies of isomers (computed, isolated molecules, 298.15 K)

## C16H19N5O2 (±0.04 eV)

isomer,ΔH relative to the lowest isomer listed (eV)
Nc1ccc(C(=O)N[C@H]2OCCC[C@@H]2/C=N\c2ncc[nH]2)cc1,0.000
CN(C)c1cc(COc2ccc(Nc3conn3)cc2)n(C)c1,3.619
C[C@H](c1cc(OCc2ccccn2)on1)N(C#N)[C@@H]1CCNC1,2.944

## C8H8N2O3 (±0.01 eV)

isomer,ΔH relative to the lowest isomer listed (eV)
C#C[C@H]1C(=O)NC(=O)[C@H]1NC(C)=O,0.041
C#C[C@H]1C(=O)NC(=O)[C@@H]1NC(C)=O,0.000

## C7H14BFN6O5S (±0.013 eV)

isomer,ΔH relative to the lowest isomer listed (eV)
CSC[C@H](CN)OC(=O)N[C@@](F)(NB(O)O)c1nnon1,0.000
CSC[C@H](CN)OC(=O)N[C@](F)(NB(O)O)c1nnon1,0.037